**Computed conformers (isolated molecules, atoms numbered as in the SMILES, hydrogens last, from a machine-learned potential, ±0.004 eV)**

**CO[C@H](O[C@H]1CC[C@@]1(N)OC)C(C)(C)[C@]1(NO)CCO[C@@H]1NN**

{"conformer": "1", "shape": "C1-O2-C3-O4 -123°; O2-C3-O4-C5 75°; C3-O4-C5-C6 153°; C7-C8-N9-H33 -173°; C7-C8-O10-C11 -175°; hydrogen bond N16-H···O2 2.13 Å; hydrogen bond N22-H···O4 1.95 Å", "delta_e_ev": 0.000}
{"conformer": "2", "shape": "C1-O2-C3-O4 -64°; O2-C3-O4-C5 110°; C3-O4-C5-C6 99°; C7-C8-N9-H33 176°; C7-C8-O10-C11 -74°", "delta_e_ev": 0.023}
{"conformer": "3", "shape": "C1-O2-C3-O4 -98°; O2-C3-O4-C5 84°; C3-O4-C5-C6 158°; C7-C8-N9-H33 -171°; C7-C8-O10-C11 31°; hydrogen bond N22-H···O2 1.88 Å", "delta_e_ev": 0.032}
{"conformer": "4", "shape": "C1-O2-C3-O4 -79°; O2-C3-O4-C5 -34°; C3-O4-C5-C6 96°; C7-C8-N9-H33 -159°; C7-C8-O10-C11 169°; hydrogen bond N9-H···O17 2.16 Å; hydrogen bond N16-H···O4 2.00 Å", "delta_e_ev": 0.036}
{"conformer": "5", "shape": "C1-O2-C3-O4 -123°; O2-C3-O4-C5 60°; C3-O4-C5-C6 152°; C7-C8-N9-H33 -178°; C7-C8-O10-C11 43°; hydrogen bond N16-H···O20 2.07 Å; hydrogen bond N22-H···O2 1.85 Å", "delta_e_ev": 0.094}

**CO[C@H]1CC[C@H](C(N)=O)CC[C@H]1N(C)C**

{"conformer": "1", "shape": "C1-O2-C3-C4 71°; C5-C6-C7-N8 -171°; C6-C7-N8-H25 177°; C11-C12-N13-C14 -155°", "delta_e_ev": 0.000}
{"conformer": "2", "shape": "C1-O2-C3-C4 69°; C5-C6-C7-N8 -169°; C6-C7-N8-H25 -5°; C11-C12-N13-C14 62°", "delta_e_ev": 0.029}
{"conformer": "3", "shape": "C1-O2-C3-C4 75°; C5-C6-C7-N8 138°; C6-C7-N8-H25 172°; C11-C12-N13-C14 74°", "delta_e_ev": 0.035}

**CC(=O)NCNC(=O)[C@H](N)C(N)=O**

{"conformer": "1", "shape": "C1-C2-N4-C5 -173°; C2-N4-C5-N6 76°; N4-C5-N6-C7 69°; C5-N6-C7-O8 3°; N6-C7-C9-N10 5°; hydrogen bond N10-H···O13 2.07 Å; hydrogen bond N12-H···O8 2.02 Å", "delta_e_ev": 0.000}
{"conformer": "2", "shape": "C1-C2-N4-C5 173°; C2-N4-C5-N6 -77°; N4-C5-N6-C7 -72°; C5-N6-C7-O8 -4°; N6-C7-C9-N10 1°; hydrogen bond N10-H···O13 2.07 Å; hydrogen bond N12-H···O8 2.00 Å", "delta_e_ev": 0.010}
{"conformer": "3", "shape": "C1-C2-N4-C5 175°; C2-N4-C5-N6 -69°; N4-C5-N6-C7 -95°; C5-N6-C7-O8 167°; N6-C7-C9-N10 -152°; hydrogen bond N4-H···O13 2.05 Å; hydrogen bond N10-H···O8 2.11 Å", "delta_e_ev": 0.131}